## Isomers of C7H6O3, computed (gas phase, 298.15 K, ±0.8 kJ/mol)

isomer: enthalpy above the lowest of these (kJ/mol)
C#CCC(=O)/C=C/C(=O)O: 0.0
C#CCC(=O)/C=C\C(=O)O: 13.6